# Calculated enthalpies of isomers (isolated molecules, 298.15 K, from a machine-learned potential, ±0.4 kcal/mol)

## C7H13O2PS

isomer: enthalpy above the lowest of these (kcal/mol)
CC(=O)CSC(=O)CP(C)C: 0.0
CS[C@H]1COC(=O)[C@@H]1P(C)C: 1.1
CSC(=O)CCC(=O)P(C)C: 4.4
C=C[C@H](S)OC(=O)CP(C)C: 14.3
CSCOC(=O)/C=C/P(C)C: 16.9
CS[C@H](O)/C=C/C(=O)P(C)C: 26.6
CP(C)CSC(=O)C[C@H]1CO1: 32.1
CP(C)/C=C/C=C/S(C)(=O)=O: 36.6
CP(C)/C=C/C(=O)C[S@](C)=O: 37.1
CP(C)[C@H](C=O)/C=C/[S@@](C)=O: 43.3
CP(C)C1=C[C@H](S(C)(=O)=O)C1: 44.1
CP(C)COC(=S)C[C@H]1CO1: 47.3

## C16H18N4O3S

NS(=O)(=O)[C@H]1CC[C@@H](Cc2cccc(/C=C/c3cnnnc3)c2)O1: 0.0
NS(=O)(=O)[C@H]1CC[C@@H](Cc2cccc(/C=C\c3cnnnc3)c2)O1: 2.1
NS(=O)(=O)[C@H]1CC[C@H](Cc2cccc(/C=C\c3cnnnc3)c2)O1: 2.6
NS(=O)(=O)[C@H]1CC[C@H](Cc2cccc(/C=C/c3cnnnc3)c2)O1: 3.7